**Calculated electron affinities of radicals (isolated molecules, 298.15 K, ±0.6 kcal/mol)**

radical: anion; electron affinity (kcal/mol)
O=C(NC1C[N]CCCNC1)NC1CCOC1: O=C(NC1C[N-]CCCNC1)NC1CCOC1; 31.7
Cc1c(N[NH])nc(C(N)=O)c(F)c1C(=O)O: Cc1c(N[NH-])nc(C(N)=O)c(F)c1C(=O)O; 33.0
O=C([CH]O)Cc1ccncc1: O=C([CH-]O)Cc1ccncc1; 42.6
Cc1c([N]N)nc(C(N)=O)c(F)c1C(=O)O: Cc1c([N-]N)nc(C(N)=O)c(F)c1C(=O)O; 49.9
O=C([N]C1CCOC1)NC1CNCCCNC1: O=C([N-]C1CCOC1)NC1CNCCCNC1; 58.9
O=C([N]C1CNCCCNC1)NC1CCOC1: O=C([N-]C1CNCCCNC1)NC1CCOC1; 62.2
[O]CC(=O)Cc1ccncc1: O=C(C[O-])Cc1ccncc1; 63.9
O=C([CH]c1ccncc1)CO: O=C([CH-]c1ccncc1)CO; 65.2
NC(=O)N1CCOC([O])C1: NC(=O)N1CCOC([O-])C1; 72.3
[NH]C(=O)N1CCOC(O)C1: [NH-]C(=O)N1CCOC(O)C1; 73.1
Cc1c(NN)nc(C([NH])=O)c(F)c1C(=O)O: Cc1c(NN)nc(C([NH-])=O)c(F)c1C(=O)O; 77.5
Cc1c(NN)nc(C(N)=O)c(F)c1C([O])=O: Cc1c(NN)nc(C(N)=O)c(F)c1C(=O)[O-]; 97.1